# Conformers (computed, isolated molecules, atoms numbered as in the SMILES, hydrogens last, ±0.1 kcal/mol)

## CP(C)COCOCC(F)(F)F

{"conformer": "1", "shape": "C1-P2-C4-O5 -49°; P2-C4-O5-C6 -170°; C4-O5-C6-O7 68°; O5-C6-O7-C8 64°; C6-O7-C8-C9 -161°", "energy_above_the_lowest_kcal_per_mol": 0.00}
{"conformer": "2", "shape": "C1-P2-C4-O5 -51°; P2-C4-O5-C6 -178°; C4-O5-C6-O7 67°; O5-C6-O7-C8 66°; C6-O7-C8-C9 97°", "energy_above_the_lowest_kcal_per_mol": 0.16}
{"conformer": "3", "shape": "C1-P2-C4-O5 178°; P2-C4-O5-C6 80°; C4-O5-C6-O7 69°; O5-C6-O7-C8 64°; C6-O7-C8-C9 -180°", "energy_above_the_lowest_kcal_per_mol": 1.15}
{"conformer": "4", "shape": "C1-P2-C4-O5 73°; P2-C4-O5-C6 175°; C4-O5-C6-O7 -68°; O5-C6-O7-C8 -63°; C6-O7-C8-C9 -178°", "energy_above_the_lowest_kcal_per_mol": 1.32}
{"conformer": "5", "shape": "C1-P2-C4-O5 72°; P2-C4-O5-C6 170°; C4-O5-C6-O7 -67°; O5-C6-O7-C8 -61°; C6-O7-C8-C9 -174°", "energy_above_the_lowest_kcal_per_mol": 1.35}

## CCOc1nccc(O)c1CCO

{"conformer": "1", "shape": "C1-C2-O3-C4 179°; C2-O3-C4-N5 2°; C7-C8-O9-H21 155°; C8-C10-C11-C12 79°; C10-C11-C12-O13 -71°; hydrogen bond O9-H···O13 1.81 Å", "energy_above_the_lowest_kcal_per_mol": 0.00}
{"conformer": "2", "shape": "C1-C2-O3-C4 80°; C2-O3-C4-N5 4°; C7-C8-O9-H21 154°; C8-C10-C11-C12 80°; C10-C11-C12-O13 -71°; hydrogen bond O9-H···O13 1.82 Å", "energy_above_the_lowest_kcal_per_mol": 0.38}
{"conformer": "3", "shape": "C1-C2-O3-C4 82°; C2-O3-C4-N5 -1°; C7-C8-O9-H21 -154°; C8-C10-C11-C12 -79°; C10-C11-C12-O13 72°; hydrogen bond O9-H···O13 1.81 Å", "energy_above_the_lowest_kcal_per_mol": 0.39}
{"conformer": "4", "shape": "C1-C2-O3-C4 -178°; C2-O3-C4-N5 -2°; C7-C8-O9-H21 -156°; C8-C10-C11-C12 -73°; C10-C11-C12-O13 73°; hydrogen bond O9-H···O13 1.78 Å", "energy_above_the_lowest_kcal_per_mol": 1.37}

## C[S@](=O)C[C@H](O)CC(=O)O

{"conformer": "1", "shape": "C1-S2-C4-C5 164°; S2-C4-C5-O6 -73°; C4-C5-O6-H17 51°; C4-C5-C7-C8 -69°; C5-C7-C8-O9 5°; hydrogen bond O6-H···O3 1.92 Å", "energy_above_the_lowest_kcal_per_mol": 0.00}
{"conformer": "2", "shape": "C1-S2-C4-C5 162°; S2-C4-C5-O6 -72°; C4-C5-O6-H17 53°; C4-C5-C7-C8 -176°; C5-C7-C8-O9 143°; hydrogen bond O6-H···O3 1.85 Å; hydrogen bond O10-H···O6 1.78 Å", "energy_above_the_lowest_kcal_per_mol": 1.03}
{"conformer": "3", "shape": "C1-S2-C4-C5 -179°; S2-C4-C5-O6 63°; C4-C5-O6-H17 180°; C4-C5-C7-C8 -60°; C5-C7-C8-O9 -88°; hydrogen bond O10-H···O3 1.71 Å", "energy_above_the_lowest_kcal_per_mol": 1.61}
{"conformer": "4", "shape": "C1-S2-C4-C5 -179°; S2-C4-C5-O6 59°; C4-C5-O6-H17 177°; C4-C5-C7-C8 -178°; C5-C7-C8-O9 -13°; hydrogen bond O6-H···O9 2.05 Å", "energy_above_the_lowest_kcal_per_mol": 1.80}
{"conformer": "5", "shape": "C1-S2-C4-C5 167°; S2-C4-C5-O6 -177°; C4-C5-O6-H17 -68°; C4-C5-C7-C8 63°; C5-C7-C8-O9 14°; hydrogen bond O6-H···O9 2.11 Å", "energy_above_the_lowest_kcal_per_mol": 2.26}